Computed reaction energies (gas phase, 298.15 K, machine-learned potential, ±0.02 eV)

reaction: heat of reaction (eV) | Gibbs energy of reaction (eV)
- OB(O)C1CCCC1O ⇌ OB(O)C1=CCCC1 + O: 0.352 | -0.145
- OB(O)C1CCCC1O ⇌ O=C1CCCC1B(O)O + [H][H]: 0.399 | 0.041
- OB(O)C1CCCC1O + ClCl ⇌ OB(O)C1(Cl)CCCC1O + Cl: -1.319 | -1.269
- OB(O)C1CCCC1O ⇌ OB(O)C1C=CCC1 + O: 0.502 | 0.016
- OB(O)C1CCCC1O + ClCl ⇌ OB(O)C1C(O)CCC1Cl + Cl: -1.250 | -1.211
- OCc1cnsc1 + O[N+](=O)[O-] ⇌ O=[N+]([O-])c1nscc1CO + O: -1.175 | -1.076
- OCc1cnsc1 + C ⇌ CO + Cc1cnsc1: 0.179 | 0.082
- OCc1cnsc1 + ClCl ⇌ OCc1cnsc1Cl + Cl: -1.102 | -1.081
- OCc1cnsc1 + ClCl ⇌ OCc1csnc1Cl + Cl: -1.295 | -1.269
- OCc1cnsc1 ⇌ O=Cc1cnsc1 + [H][H]: 0.645 | 0.289
- OCc1cnsc1 + ClCl ⇌ OC(Cl)c1cnsc1 + Cl: -1.416 | -1.376
- OCc1cnsc1 + O[N+](=O)[O-] ⇌ O=[N+]([O-])c1sncc1CO + O: -1.060 | -0.969